Computed electron affinities of radicals (isolated molecules, 298.15 K, ±0.5 kcal/mol):

| radical | anion | electron affinity (kcal/mol) |
| --- | --- | --- |
| C1CC(C2=N[N]CC2)C1 | C1CC(C2=N[N-]CC2)C1 | 25.4 |
| CC(O)=C[CH]C(=O)O | CC(O)=C[CH-]C(=O)O | 37.8 |
| O=[N+]([O-])C1CN=N[N]1 | O=[N+]([O-])C1CN=N[N-]1 | 71.9 |
| [NH]S(=O)(=O)c1nnno1 | [NH-]S(=O)(=O)c1nnno1 | 102.0 |